## Conformers, calculated (gas phase, atoms numbered as in the SMILES, hydrogens last, ±0.1 kcal/mol)

### C#CC/C=C\C(=O)OCc1ccc(N)cc1

conformer: shape | ΔE (kcal/mol)
1: C2-C3-C4-C5 146°; C4-C5-C6-O7 9°; C5-C6-O8-C9 178°; C6-O8-C9-C10 -85°; O8-C9-C10-C11 98° | 0.00
2: C2-C3-C4-C5 -172°; C4-C5-C6-O7 -4°; C5-C6-O8-C9 -178°; C6-O8-C9-C10 86°; O8-C9-C10-C11 -95° | 0.01
3: C2-C3-C4-C5 -156°; C4-C5-C6-O7 -5°; C5-C6-O8-C9 -178°; C6-O8-C9-C10 87°; O8-C9-C10-C11 85° | 0.06
4: C2-C3-C4-C5 134°; C4-C5-C6-O7 4°; C5-C6-O8-C9 177°; C6-O8-C9-C10 -86°; O8-C9-C10-C11 96° | 0.07
5: C2-C3-C4-C5 138°; C4-C5-C6-O7 9°; C5-C6-O8-C9 -179°; C6-O8-C9-C10 87°; O8-C9-C10-C11 88° | 0.13

### C#CC/C=C\C(=O)OCc1ccc(OC)cc1

1: C2-C3-C4-C5 143°; C4-C5-C6-O7 9°; C5-C6-O8-C9 178°; C6-O8-C9-C10 -85°; O8-C9-C10-C11 93° | 0.00
2: C2-C3-C4-C5 140°; C4-C5-C6-O7 7°; C5-C6-O8-C9 -179°; C6-O8-C9-C10 86°; O8-C9-C10-C11 -96° | 0.04
3: C2-C3-C4-C5 174°; C4-C5-C6-O7 3°; C5-C6-O8-C9 179°; C6-O8-C9-C10 -178°; O8-C9-C10-C11 69° | 0.69
4: C2-C3-C4-C5 143°; C4-C5-C6-O7 10°; C5-C6-O8-C9 179°; C6-O8-C9-C10 -178°; O8-C9-C10-C11 77° | 0.70
5: C2-C3-C4-C5 146°; C4-C5-C6-O7 9°; C5-C6-O8-C9 180°; C6-O8-C9-C10 -177°; O8-C9-C10-C11 83° | 0.70

### C#CC/C=C/C(=O)OCc1ccncc1

1: C2-C3-C4-C5 0°; C4-C5-C6-O7 0°; C5-C6-O8-C9 -179°; C6-O8-C9-C10 86°; O8-C9-C10-C11 84° | 0.00
2: C2-C3-C4-C5 0°; C4-C5-C6-O7 0°; C5-C6-O8-C9 179°; C6-O8-C9-C10 177°; O8-C9-C10-C11 124° | 0.54
3: C2-C3-C4-C5 0°; C4-C5-C6-O7 1°; C5-C6-O8-C9 180°; C6-O8-C9-C10 179°; O8-C9-C10-C11 84° | 0.69
4: C2-C3-C4-C5 2°; C4-C5-C6-O7 -173°; C5-C6-O8-C9 -177°; C6-O8-C9-C10 86°; O8-C9-C10-C11 -95° | 0.73
5: C2-C3-C4-C5 1°; C4-C5-C6-O7 -176°; C5-C6-O8-C9 -179°; C6-O8-C9-C10 -172°; O8-C9-C10-C11 -130° | 1.10

### C#CCCOC(=O)/C=C\Br

1: C2-C3-C4-O5 -175°; C3-C4-O5-C6 -81°; C4-O5-C6-O7 0°; O5-C6-C8-C9 -179° | 0.00
2: C2-C3-C4-O5 180°; C3-C4-O5-C6 180°; C4-O5-C6-O7 0°; O5-C6-C8-C9 -180° | 0.26
3: C2-C3-C4-O5 -61°; C3-C4-O5-C6 -80°; C4-O5-C6-O7 -1°; O5-C6-C8-C9 177° | 0.27
4: C2-C3-C4-O5 -65°; C3-C4-O5-C6 177°; C4-O5-C6-O7 1°; O5-C6-C8-C9 -178° | 0.59
5: C2-C3-C4-O5 180°; C3-C4-O5-C6 179°; C4-O5-C6-O7 0°; O5-C6-C8-C9 0° | 0.86

### C#CCCOC(=O)/C=C/C

1: C2-C3-C4-O5 173°; C3-C4-O5-C6 81°; C4-O5-C6-O7 0°; O5-C6-C8-C9 -180° | 0.00
2: C2-C3-C4-O5 -180°; C3-C4-O5-C6 180°; C4-O5-C6-O7 0°; O5-C6-C8-C9 180° | 0.27

### C#CCCOC(=O)/C=C\C

1: C2-C3-C4-O5 176°; C3-C4-O5-C6 81°; C4-O5-C6-O7 -1°; O5-C6-C8-C9 177° | 0.00
2: C2-C3-C4-O5 180°; C3-C4-O5-C6 179°; C4-O5-C6-O7 0°; O5-C6-C8-C9 180° | 0.22
3: C2-C3-C4-O5 60°; C3-C4-O5-C6 79°; C4-O5-C6-O7 1°; O5-C6-C8-C9 179° | 0.38
4: C2-C3-C4-O5 60°; C3-C4-O5-C6 80°; C4-O5-C6-O7 1°; O5-C6-C8-C9 -176° | 0.39